Electron affinities of radicals (computed, isolated molecules, 298.15 K, ±0.02 eV)

radical,anion,electron affinity (eV)
N[C](Cl)C(=O)NCCl,N[C-](Cl)C(=O)NCCl,1.666
NC(Cl)C(=O)[N]CCl,NC(Cl)C(=O)[N-]CCl,3.708
CP(C)OC(=O)[C]1Cc2c(C#N)ncnc21,CP(C)OC(=O)[C-]1Cc2c(C#N)ncnc21,3.315
CCc1ccc([S])s1,CCc1ccc([S-])s1,2.200
[CH2]S(=O)(=O)CC(=O)NCF,[CH2-]S(=O)(=O)CC(=O)NCF,2.851
CS(=O)(=O)[CH]C(=O)NCF,CS(=O)(=O)[CH-]C(=O)NCF,3.317
CS(=O)(=O)CC(=O)[N]CF,CS(=O)(=O)CC(=O)[N-]CF,3.713
COC(=O)[CH]OCC#N,COC(=O)[CH-]OCC#N,1.896
COC(=O)CO[CH]C#N,COC(=O)CO[CH-]C#N,1.439
[NH]CC1CCC(C(N)=O)C([N+](=O)[O-])C1,[NH-]CC1CCC(C(N)=O)C([N+](=O)[O-])C1,1.252
[NH]C(=O)C1CCC(CN)CC1[N+](=O)[O-],[NH-]C(=O)C1CCC(CN)CC1[N+](=O)[O-],3.248
[O]CC1CCC=CC1c1ccc([N+](=O)[O-])cc1,O=[N+]([O-])c1ccc(C2C=CCCC2C[O-])cc1,2.555
Cc1ccc([CH]C(=O)OC[SiH3])cc1,Cc1ccc([CH-]C(=O)OC[SiH3])cc1,2.021